**Calculated isomers (gas phase, 298.15 K, from a machine-learned potential, ±0.9 kJ/mol)**

C5H7NO3Si:

isomer: relative enthalpy (kJ/mol)
- C=C/C=C(/[SiH3])C(=O)[N+](=O)[O-]: 2
- C=C/C=C(\[SiH3])C(=O)[N+](=O)[O-]: 0

C8H16BClO2S:

- OB(O)[C@@H]1CCC[C@H](S)CC[C@H]1Cl: 6
- OB(O)[C@@H]1CCC[C@@H](S)CC[C@H]1Cl: 5
- OB(O)[C@@H]1CCC[C@@H](S)CC[C@@H]1Cl: 3
- OB(O)[C@@H]1CCC[C@H](S)CC[C@@H]1Cl: 0

C8H11NS:

- N#CC[C@@H]1CCC=C[C@H]1S: 1
- N#CC[C@@H]1CCC=C[C@@H]1S: 0

C17H22N6S:

- CN[C@@]1(SC[C@H]2CCCc3cccc(N)c32)CNc2ncnnc21: 24
- CN[C@@]1(SC[C@@H]2CCCc3cccc(N)c32)CNc2ncnnc21: 0